**Computed enthalpies of homolysis (isolated molecules, 298.15 K, ±0.6 kcal/mol)**

**NNc1ccc(C(=O)NC2CCNC3CC3C2)nc1Cl**

bond: radicals formed; enthalpy of homolysis (kcal/mol)
N-N: amino radical, [NH2] + [NH]c1ccc(C(=O)NC2CCNC3CC3C2)nc1Cl; 55.1
C-N: [NH]N + O=C(NC1CCNC2CC2C1)c1cc[c]c(Cl)n1; 85.4
C-C: NNc1cc[c]nc1Cl + O=[C]NC1CCNC2CC2C1; 100.8
C-N: NNc1ccc([C]=O)nc1Cl + [NH]C1CCNC2CC2C1; 101.2
C-N: [NH]C(=O)c1ccc(NN)c(Cl)n1 + [CH]1CCNC2CC2C1; 99.4
C-Cl: NNc1[c]nc(C(=O)NC2CCNC3CC3C2)cc1 + chlorine atom, [Cl]; 93.7
N-H: [NH]Nc1ccc(C(=O)NC2CCNC3CC3C2)nc1Cl + hydrogen atom, [H]; 80.1
N-H: N[N]c1ccc(C(=O)NC2CCNC3CC3C2)nc1Cl + hydrogen atom, [H]; 80.0
C-H: NNc1[c]cc(C(=O)NC2CCNC3CC3C2)nc1Cl + hydrogen atom, [H]; 112.7
C-H: NNc1c[c]c(C(=O)NC2CCNC3CC3C2)nc1Cl + hydrogen atom, [H]; 115.8
N-H: NNc1ccc(C(=O)[N]C2CCNC3CC3C2)nc1Cl + hydrogen atom, [H]; 109.8
C-H: NNc1ccc(C(=O)N[C]2CCNC3CC3C2)nc1Cl + hydrogen atom, [H]; 91.5
C-H: NNc1ccc(C(=O)NC2[CH]CNC3CC3C2)nc1Cl + hydrogen atom, [H]; 98.8
C-H: NNc1ccc(C(=O)NC2C[CH]NC3CC3C2)nc1Cl + hydrogen atom, [H]; 89.7
N-H: NNc1ccc(C(=O)NC2CC[N]C3CC3C2)nc1Cl + hydrogen atom, [H]; 92.5
C-H: NNc1ccc(C(=O)NC2CCN[C]3CC3C2)nc1Cl + hydrogen atom, [H]; 96.1
C-H: NNc1ccc(C(=O)NC2CCNC3[CH]C3C2)nc1Cl + hydrogen atom, [H]; 107.7
C-H: NNc1ccc(C(=O)NC2CCNC3C[C]3C2)nc1Cl + hydrogen atom, [H]; 105.2
C-H: NNc1ccc(C(=O)NC2[CH]C3CC3NCC2)nc1Cl + hydrogen atom, [H]; 95.3

**CC1CC(=O)N(CO)C1**

C-C: methyl radical, [CH3] + O=C1C[CH]CN1CO; 88.4
C-N: CC1C[N]C(=O)C1 + [CH2]O; 96.3
C-O: [CH2]N1CC(C)CC1=O + hydroxyl radical, [OH]; 91.2
C-H: [CH2]C1CC(=O)N(CO)C1 + hydrogen atom, [H]; 101.8
C-H: C[C]1CC(=O)N(CO)C1 + hydrogen atom, [H]; 96.4
C-H: CC1[CH]C(=O)N(CO)C1 + hydrogen atom, [H]; 95.3
C-H: CC1CC(=O)N([CH]O)C1 + hydrogen atom, [H]; 91.3
O-H: CC1CC(=O)N(C[O])C1 + hydrogen atom, [H]; 106.8
C-H: CC1[CH]N(CO)C(=O)C1 + hydrogen atom, [H]; 93.7